Computed positions (Å), relaxed molecules. Atoms in the order of the SMILES, hydrogens last

## COC(=O)[C@H]1N[C@H]1CC(C)=O

atom x y z
C1 -0.745 1.650 -2.781
O2 -0.312 0.327 -2.445
C3 0.590 0.271 -1.465
O4 1.059 1.245 -0.920
C5 0.941 -1.132 -1.138
N6 2.203 -1.379 -0.427
C7 0.943 -1.537 0.295
C8 0.562 -0.593 1.397
C9 -0.933 -0.371 1.510
C10 -1.404 0.334 2.754
O11 -1.699 -0.728 0.643
H12 -1.214 2.119 -1.921
H13 -1.460 1.525 -3.586
H14 0.100 2.252 -3.104
H15 0.667 -1.862 -1.882
H16 2.595 -0.470 -0.194
H17 0.679 -2.572 0.471
H18 1.014 0.389 1.237
H19 0.941 -0.959 2.355
H20 -1.287 -0.333 3.609
H21 -0.795 1.217 2.946
H22 -2.448 0.611 2.651

## FC(F)(F)OC=C=CCc1ccncc1

atom x y z
F1 -2.526 3.563 -0.740
C2 -1.866 2.466 -1.060
F3 -1.676 2.458 -2.378
F4 -0.664 2.518 -0.486
O5 -2.599 1.417 -0.635
C6 -2.127 0.130 -0.888
C7 -0.982 -0.190 -1.425
C8 0.157 -0.552 -1.953
C9 1.417 -0.829 -1.166
C10 1.203 -0.808 0.318
C11 0.876 -1.967 1.015
C12 0.644 -1.893 2.383
N13 0.711 -0.761 3.087
C14 1.025 0.347 2.411
C15 1.278 0.374 1.046
H16 -2.862 -0.591 -0.568
H17 0.226 -0.658 -3.031
H18 1.805 -1.802 -1.475
H19 2.168 -0.088 -1.451
H20 0.804 -2.918 0.504
H21 0.392 -2.786 2.941
H22 1.076 1.259 2.992
H23 1.520 1.309 0.559

## C1SC[C@H]([C@H]2CO2)S1

atom x y z
C1 -0.430 -1.919 0.579
S2 -1.287 -1.422 -0.941
C3 -1.379 0.362 -0.572
C4 -0.543 0.696 0.658
C5 0.913 0.971 0.375
C6 1.610 0.493 -0.818
O7 1.195 1.861 -0.704
S8 -0.718 -0.666 1.837
H9 0.634 -2.043 0.392
H10 -0.854 -2.857 0.931
H11 -2.419 0.616 -0.393
H12 -1.015 0.923 -1.433
H13 -0.964 1.575 1.152
H14 1.504 1.155 1.265
H15 2.680 0.341 -0.774
H16 1.071 -0.087 -1.555

## FC(F)[C@H]1N[C@H]1Br

atom x y z
F1 -1.229 -0.354 2.018
C2 -0.063 -0.323 1.323
F3 0.623 -1.448 1.645
C4 -0.364 -0.329 -0.140
N5 -0.607 1.002 -0.711
C6 0.558 0.264 -1.124
Br7 2.265 0.979 -0.643
H8 0.508 0.547 1.636
H9 -0.965 -1.169 -0.464
H10 -1.325 0.992 -1.424
H11 0.601 -0.163 -2.114

## CC(C)(C)c1ccc(C(N)=O)s1

atom x y z
C1 0.861 -2.289 1.017
C2 0.324 -1.671 -0.277
C3 1.412 -1.729 -1.355
C4 -0.889 -2.470 -0.747
C5 -0.072 -0.233 -0.033
C6 -1.305 0.352 -0.175
C7 -1.301 1.735 0.141
C8 -0.064 2.185 0.519
C9 0.383 3.530 0.935
N10 -0.539 4.529 0.796
O11 1.490 3.723 1.402
S12 1.095 0.919 0.496
H13 1.129 -3.333 0.847
H14 0.111 -2.248 1.807
H15 1.750 -1.764 1.366
H16 1.689 -2.766 -1.549
H17 2.306 -1.192 -1.039
H18 1.059 -1.284 -2.286
H19 -1.677 -2.471 0.006
H20 -1.293 -2.066 -1.675
H21 -0.595 -3.504 -0.929
H22 -2.186 -0.184 -0.488
H23 -2.184 2.355 0.109
H24 -1.309 4.416 0.165
H25 -0.195 5.461 0.946

## C=C/C=C(\C(N)=O)c1ccco1

atom x y z
C1 3.562 -1.403 0.399
C2 2.463 -1.115 -0.314
C3 1.276 -0.583 0.320
C4 0.124 -0.217 -0.288
C5 -0.038 -0.354 -1.774
N6 -0.675 0.682 -2.386
O7 0.371 -1.314 -2.398
C8 -0.979 0.338 0.477
C9 -2.297 0.569 0.194
C10 -2.892 1.063 1.397
C11 -1.899 1.098 2.317
O12 -0.730 0.664 1.780
H13 3.590 -1.251 1.470
H14 4.449 -1.798 -0.073
H15 2.440 -1.287 -1.380
H16 1.332 -0.443 1.393
H17 -0.856 1.538 -1.894
H18 -0.681 0.684 -3.390
H19 -2.782 0.381 -0.746
H20 -3.916 1.350 1.551
H21 -1.859 1.396 3.348

## COC(=O)/C=C(\O)Cc1ccc(OC)cc1

atom x y z
C1 0.799 2.290 -4.461
O2 0.509 1.654 -3.212
C3 1.238 0.562 -2.958
O4 2.085 0.150 -3.745
C5 0.923 -0.055 -1.688
C6 1.588 -1.167 -1.298
O7 2.538 -1.748 -2.032
C8 1.359 -1.893 -0.006
C9 0.284 -1.316 0.869
C10 -1.049 -1.705 0.717
C11 -2.047 -1.159 1.503
C12 -1.732 -0.200 2.467
O13 -2.779 0.276 3.192
C14 -2.488 1.258 4.167
C15 -0.411 0.203 2.632
C16 0.582 -0.361 1.831
H17 0.607 1.609 -5.286
H18 1.837 2.605 -4.494
H19 0.135 3.145 -4.509
H20 0.163 0.380 -1.062
H21 2.627 -1.210 -2.851
H22 1.132 -2.931 -0.261
H23 2.316 -1.913 0.521
H24 -1.305 -2.446 -0.029
H25 -3.079 -1.460 1.390
H26 -2.058 2.151 3.711
H27 -3.436 1.508 4.630
H28 -1.803 0.873 4.924
H29 -0.139 0.940 3.372
H30 1.608 -0.042 1.967

## C=CC[C@H]1C=N1

atom x y z
C1 -0.258 -1.475 -1.844
C2 -0.054 -1.150 -0.569
C3 -0.584 0.092 0.081
C4 0.532 0.960 0.603
C5 0.443 1.697 1.844
N6 1.096 0.635 2.004
H7 -0.853 -0.844 -2.493
H8 0.157 -2.376 -2.271
H9 0.550 -1.797 0.059
H10 -1.236 -0.172 0.917
H11 -1.184 0.654 -0.639
H12 1.285 1.243 -0.124
H13 0.105 2.535 2.432